**Reaction thermochemistry (calculated, gas phase, 298.15 K, machine-learned potential, ±3 kJ/mol)**

{"reaction": "CS(=O)(=O)c1nc(C(=O)O)c([N+](=O)[O-])[nH]1 + O (water) -> CS(=O)(=O)c1nc(C(=O)O)c[nH]1 + O[N+](=O)[O-] (nitric acid)", "type": "reverse of the nitration of the aromatic ring with nitric acid", "heat_of_reaction_kj_per_mol": 70}
{"reaction": "CNC(=O)c1c[nH]c(S(C)(=O)=O)n1 + O (water) -> CS(=O)(=O)c1nc(C(=O)O)c[nH]1 + CN (methylamine)", "type": "reverse of the condensation of the acid with methylamine", "heat_of_reaction_kj_per_mol": 45}
{"reaction": "O=C(O)c1c[nH]c(S(=O)(=O)CCl)n1 + Cl (hydrogen chloride) -> CS(=O)(=O)c1nc(C(=O)O)c[nH]1 + ClCl (chlorine)", "type": "reverse of the chlorination of a saturated carbon", "heat_of_reaction_kj_per_mol": 95}
{"reaction": "CS(=O)(=O)c1ncc[nH]1 + O=C=O (carbon dioxide) -> CS(=O)(=O)c1nc(C(=O)O)c[nH]1", "type": "reverse of the loss of carbon dioxide", "heat_of_reaction_kj_per_mol": 14}
{"reaction": "CS(=O)(=O)c1nc(C(N)=O)c([N+](=O)[O-])[nH]1 + O (water) -> CS(=O)(=O)c1nc(C(N)=O)c[nH]1 + O[N+](=O)[O-] (nitric acid)", "type": "reverse of the nitration of the aromatic ring with nitric acid", "heat_of_reaction_kj_per_mol": 71}
{"reaction": "CS(=O)(=O)c1nc(C(=O)O)c[nH]1 + N (ammonia) -> CS(=O)(=O)c1nc(C(N)=O)c[nH]1 + O (water)", "type": "reverse of the hydrolysis of the C(=O)-N bond", "heat_of_reaction_kj_per_mol": -20}
{"reaction": "CS(=O)(=O)c1nc(C(N)=O)c(Cl)[nH]1 + Cl (hydrogen chloride) -> CS(=O)(=O)c1nc(C(N)=O)c[nH]1 + ClCl (chlorine)", "type": "reverse of the chlorination of the aromatic ring", "heat_of_reaction_kj_per_mol": 98}
{"reaction": "NC(=O)c1c[nH]c(S(=O)(=O)CCl)n1 + Cl (hydrogen chloride) -> CS(=O)(=O)c1nc(C(N)=O)c[nH]1 + ClCl (chlorine)", "type": "reverse of the chlorination of a saturated carbon", "heat_of_reaction_kj_per_mol": 95}
{"reaction": "O=S(=O)(CCl)c1nc(C2CC2)c[nH]1 + Cl (hydrogen chloride) -> CS(=O)(=O)c1nc(C2CC2)c[nH]1 + ClCl (chlorine)", "type": "reverse of the chlorination of a saturated carbon", "heat_of_reaction_kj_per_mol": 97}
{"reaction": "CS(=O)(=O)c1nc(C2CC2)c([N+](=O)[O-])[nH]1 + O (water) -> CS(=O)(=O)c1nc(C2CC2)c[nH]1 + O[N+](=O)[O-] (nitric acid)", "type": "reverse of the nitration of the aromatic ring with nitric acid", "heat_of_reaction_kj_per_mol": 112}
{"reaction": "CC(C)c1c[nH]c(S(C)(=O)=O)n1 -> CS(=O)(=O)c1nc(C2CC2)c[nH]1 + [H][H] (hydrogen)", "type": "reverse of the opening of the three-membered ring with hydrogen", "heat_of_reaction_kj_per_mol": 153}
{"reaction": "CS(=O)(=O)c1nc(C2(Cl)CC2)c[nH]1 + Cl (hydrogen chloride) -> CS(=O)(=O)c1nc(C2CC2)c[nH]1 + ClCl (chlorine)", "type": "reverse of the chlorination of a saturated carbon", "heat_of_reaction_kj_per_mol": 121}
{"reaction": "CS(=O)(=O)c1nc(C(=O)O)c[nH]1 + O (water) -> CS(=O)(=O)c1nc(C=O)c[nH]1 + OO (hydrogen peroxide)", "type": "reverse of the oxidation of the C(=O)-H group with hydrogen peroxide", "heat_of_reaction_kj_per_mol": 362}
{"reaction": "COC(O)c1c[nH]c(S(C)(=O)=O)n1 -> CS(=O)(=O)c1nc(C=O)c[nH]1 + CO (methanol)", "type": "reverse of the addition of methanol to the carbonyl group", "heat_of_reaction_kj_per_mol": 39}
{"reaction": "CS(=O)(=O)c1nc(C(O)C#N)c[nH]1 -> CS(=O)(=O)c1nc(C=O)c[nH]1 + C#N (hydrogen cyanide)", "type": "reverse of the addition of hydrogen cyanide to the carbonyl group", "heat_of_reaction_kj_per_mol": 41}
{"reaction": "CS(=O)(=O)c1nc(CO)c[nH]1 -> CS(=O)(=O)c1nc(C=O)c[nH]1 + [H][H] (hydrogen)", "type": "reverse of the hydrogenation of the C=O bond", "heat_of_reaction_kj_per_mol": 65}